Computed bonds broken and formed (gas phase, 298.15 K, bond dissociation enthalpies in kcal/mol, machine-learned potential, ±0.6 kcal/mol)

O=C1CC(C2CC2)CN1Cc1ccccc1 + water (O) -> phenol (Oc1ccccc1) + CN1CC(C2CC2)CC1=O: ΔH 10.5 kcal/mol
  broken: C-C in O=C1CC(C2CC2)CN1Cc1ccccc1 96.2, O-H in water (O) 118.6
  formed: C-O in phenol (Oc1ccccc1) 111.3, C-H in CN1CC(C2CC2)CC1=O 93.0